## Bond strengths of CC(=O)Nc1cncc(C(C)=O)c1 (computed, gas phase, 298.15 K, machine-learned potential, ±2 kJ/mol)

bond: radicals formed | bond dissociation enthalpy (kJ/mol)
- C-N: C[C]=O + CC(=O)c1cncc([NH])c1 | 352
- C-C: CC(=O)Nc1cncc([C]=O)c1 + [CH3] | 359
- C-C: [CH3] + CC(=O)c1cncc(N[C]=O)c1 | 372
- C-H: [CH2]C(=O)c1cncc(NC(C)=O)c1 + [H] | 404
- C-C: CC(=O)Nc1c[c]cnc1 + C[C]=O | 408
- N-H: CC(=O)[N]c1cncc(C(C)=O)c1 + [H] | 409
- C-H: [CH2]C(=O)Nc1cncc(C(C)=O)c1 + [H] | 412
- C-H: CC(=O)Nc1[c]ncc(C(C)=O)c1 + [H] | 444
- C-H: CC(=O)Nc1cn[c]c(C(C)=O)c1 + [H] | 448
- C-N: CC([NH])=O + CC(=O)c1c[c]cnc1 | 460
- C-H: CC(=O)Nc1[c]c(C(C)=O)cnc1 + [H] | 468